Isomers (calculated, gas phase, 298.15 K)

C17H28N2O2 (±0.3 kcal/mol):

isomer,ΔH relative to the lowest isomer listed (kcal/mol)
CC(=O)C1(C(=O)N[C@@]23CCCC[C@@H]2CCN[C@@H](C)C3)CC1,4.2
CC(=O)C1(C(=O)N[C@@]23CCCC[C@@H]2CCN[C@H](C)C3)CC1,1.9
CC(=O)C1(C(=O)N[C@@]23CCCC[C@H]2CCN[C@@H](C)C3)CC1,1.9
CC(=O)C1(C(=O)N[C@@]23CCCC[C@H]2CCN[C@H](C)C3)CC1,0.0

C15H18O3 (±0.3 kcal/mol):

isomer,ΔH relative to the lowest isomer listed (kcal/mol)
O=C(Oc1ccccc1)[C@@]12CCCC[C@H]1COC2,2.8
O=C(Oc1ccccc1)[C@@]12CCCC[C@@H]1COC2,0.0

C7H9F3O (±0.2 kcal/mol):

isomer,ΔH relative to the lowest isomer listed (kcal/mol)
C=C(C)C/C(O)=C\C(F)(F)F,0.7
C=C(C)C/C(O)=C/C(F)(F)F,0.0

C6H12FNO (±0.19 kcal/mol):

isomer,ΔH relative to the lowest isomer listed (kcal/mol)
COC/C=C\N(C)CF,3.9
COC/C=C/N(C)CF,0.0

C8H10O4 (±0.2 kcal/mol):

isomer,ΔH relative to the lowest isomer listed (kcal/mol)
CC(=O)CCOC(=O)/C=C\C=O,2.4
CC(=O)CCOC(=O)/C=C/C=O,0.0

C7H10O2Si (±0.5 kcal/mol):

isomer,ΔH relative to the lowest isomer listed (kcal/mol)
CC#C[C@@H](O)/C=C/C(=O)[SiH3],114.4
C#CCC(=O)/C=C/[C@@H](O)[SiH3],111.5
C#CCC(=O)CCC(=O)[SiH3],100.6
C#C[C@@H](C=C)OC(=O)C[SiH3],100.1
c1coc(C[SiH2][C@@H]2CO2)c1,89.5
[SiH3]CO/C=C/c1ccco1,88.6
O[C@@H]([SiH3])/C=C/c1ccco1,81.2
C=C/C=C(\[SiH3])C(=O)C(C)=O,77.9
C=C[SiH2]OCc1ccco1,55.8
[SiH3]OCOc1ccccc1,36.2
O[SiH2]COc1ccccc1,25.7
CO[SiH2]Oc1ccccc1,0.0

C4H7ClO2 (±0.17 kcal/mol):

isomer,ΔH relative to the lowest isomer listed (kcal/mol)
OCC[C@@H]1O[C@@H]1Cl,0.2
OCC[C@@H]1O[C@H]1Cl,0.0

C7H10N2O2 (±0.5 kcal/mol):

isomer,ΔH relative to the lowest isomer listed (kcal/mol)
C#C[C@@H]1CN(C(N)=O)CCO1,24.0
CC(=O)[C@@H]1CN(C#N)CCO1,13.5
COC(=O)[C@@H]1CCN(C#N)C1,0.0